## Bonds broken and formed (computed, gas phase, 298.15 K, bond dissociation enthalpies in kcal/mol, from a machine-learned potential, ±0.5 kcal/mol)

C=CC(C)CNC(C)=O + Cl (hydrogen chloride) → CC(=O)NCC(C)Cl + C=C (ethylene)
Broken: C-C in C=CC(C)CNC(C)=O 100.5, Cl-H in Cl (hydrogen chloride) 103.0
Formed: C-Cl in CC(=O)NCC(C)Cl 87.0, C-H in C=C (ethylene) 110.5
ΔH = 203.5 - 197.5 = 6.0 kcal/mol

C#CC1CN(O)CCO1 + BrBr (bromine) → ON1CCOC(Br)C1 + C#CBr (bromoacetylene)
Broken: C-C in C#CC1CN(O)CCO1 120.1, Br-Br in BrBr (bromine) 46.0
Formed: C-Br in ON1CCOC(Br)C1 67.3, C-Br in C#CBr (bromoacetylene) 95.3
ΔH = 166.1 - 162.6 = 3.5 kcal/mol

Cc1nccc(Cl)n1 + Cl (hydrogen chloride) → CCl (chloromethane) + Clc1ccncn1
Broken: C-C in Cc1nccc(Cl)n1 103.7, Cl-H in Cl (hydrogen chloride) 103.0
Formed: C-Cl in CCl (chloromethane) 83.6, C-H in Clc1ccncn1 109.5
ΔH = 206.7 - 193.1 = 13.6 kcal/mol